**Reaction enthalpies from bond strengths, computed (gas phase, 298.15 K, bond dissociation enthalpies in kJ/mol, ±2 kJ/mol)**

O=CC1CC1c1ccc([N+](=O)[O-])cc1 + ClCl (chlorine) → O=CC1CC1c1ccc([N+](=O)[O-])cc1Cl + Cl (hydrogen chloride)
Broken: C-H in O=CC1CC1c1ccc([N+](=O)[O-])cc1 476.2, Cl-Cl in ClCl (chlorine) 242.0
Formed: C-Cl in O=CC1CC1c1ccc([N+](=O)[O-])cc1Cl 403.7, H-Cl in Cl (hydrogen chloride) 431.1
ΔH = 718.2 - 834.8 = -116.6 kJ/mol

OB(O)C1CC1 (dihydroxyborylcyclopropane) + ClCl (chlorine) → Cl (hydrogen chloride) + OB(O)C1CC1Cl
Broken: H-C in OB(O)C1CC1 (dihydroxyborylcyclopropane) 452.5, Cl-Cl in ClCl (chlorine) 242.0
Formed: H-Cl in Cl (hydrogen chloride) 431.1, C-Cl in OB(O)C1CC1Cl 383.2
ΔH = 694.5 - 814.3 = -119.8 kJ/mol

OCC1CC1S + O (water) → OCC1CC1O + S (hydrogen sulfide)
Broken: C-S in OCC1CC1S 348.7, O-H in O (water) 496.4
Formed: C-O in OCC1CC1O 432.1, S-H in S (hydrogen sulfide) 380.5
ΔH = 845.1 - 812.6 = 32.5 kJ/mol

[SiH3]C1CC1c1ccc(Cl)cc1 + BrBr (bromine) → [SiH3]C1CC1Br + Clc1ccc(Br)cc1
Broken: C-C in [SiH3]C1CC1c1ccc(Cl)cc1 470.9, Br-Br in BrBr (bromine) 192.5
Formed: C-Br in [SiH3]C1CC1Br 319.1, C-Br in Clc1ccc(Br)cc1 343.5
ΔH = 663.4 - 662.6 = 0.8 kJ/mol